**Geometry (computed, isolated molecules, Å, at the energy minimum)**

21
C7H9NO4
H -0.8363 2.9951 -0.6461
O -2.4042 -1.2191 -0.8326
H 0.2460 -1.5784 -1.6157
C 1.0692 -1.6330 0.3005
H 0.4370 2.8946 0.5628
C -0.0333 -1.1729 -0.6372
C 1.5784 0.5476 -0.2903
C 0.1192 0.3579 -0.6713
N 1.9874 -0.6241 0.3589
O 2.2788 1.5113 -0.4382
O -1.4794 -2.8626 0.3355
C -0.7588 1.0853 0.3604
H -0.0584 0.7729 -1.6607
C -1.4246 -1.7362 -0.3731
H -1.2469 3.0594 1.0648
C -0.5840 2.5968 0.3363
H -0.5326 0.6931 1.3574
H -1.7929 0.8280 0.1444
H -0.5813 -3.1073 0.6343
O 1.1468 -2.7019 0.8710
H 2.8698 -0.7065 0.8387

Structure: CC[C@H]1C(=O)NC(=O)[C@H]1C(=O)O

21
C7H9NO4
C -0.6782 -0.2066 0.2263
O 2.3356 1.9329 0.8911
O 2.6143 -0.6803 1.6185
C 0.7996 0.1832 0.2371
H -1.9012 1.5381 -1.5625
N 0.5263 -1.6455 1.6560
H -2.2696 -0.8934 -1.0105
C 1.0848 1.6570 0.5178
O 0.2554 2.5083 0.3682
O -1.6925 -2.1431 1.3295
H -1.2606 0.5802 0.7107
H -0.6780 -1.2741 -1.6340
H 0.7267 -2.3827 2.3135
C -1.2677 -0.4890 -1.1521
C -1.3129 0.7512 -2.0314
C 1.4612 -0.7394 1.2458
C -0.7452 -1.4397 1.1108
H -0.3169 1.1564 -2.2092
H -1.7555 0.5170 -2.9977
H 2.8034 1.1027 1.0993
H 1.2712 -0.0332 -0.7271

Structure: CC[C@H]1C(=O)NC(=O)[C@@H]1C(=O)O

19
C6H8N2O3
C -0.5582 0.6475 0.3176
C 0.8639 -0.7621 -1.2959
H -0.7031 -1.4744 -0.0548
N -1.9327 0.7787 -0.1179
H 0.9929 -0.2026 3.1250
H -0.3706 0.6931 -2.3804
C 0.4917 0.0425 -2.4536
H 1.4092 -1.6860 -1.4453
N 0.6084 -0.1432 2.1953
H -2.5180 0.1086 0.3665
H -2.2794 1.6945 0.1397
C -0.3284 0.8039 1.8205
C 0.9446 -1.0329 1.1891
O 1.7581 -1.9141 1.2814
H 0.7620 -0.2956 -3.4445
H 0.0370 1.4322 -0.1566
O -0.8538 1.6012 2.5536
O 1.6039 0.4119 -1.6232
C 0.0725 -0.7030 -0.0166

Structure: N[C@H]1C(=O)NC(=O)[C@@H]1[C@H]1CO1

19
C6H8N2O3
C 0.3084 1.0566 1.2048
N -1.4933 1.0825 -1.5798
H 1.9750 0.0638 2.2432
H 0.6284 -2.8150 -1.0208
C 1.1811 0.7880 2.3442
H 0.9419 0.9995 -0.8263
H -1.6937 -0.0537 0.1380
O -1.6167 -1.8856 -2.0568
H -0.9427 1.1124 -2.4293
O 2.1853 -1.2507 0.3671
C 1.1114 -0.9841 -0.1082
H 1.3082 1.5622 3.0892
C -0.9942 0.0546 -0.6947
C -0.8548 -1.3399 -1.3012
C 0.3967 0.3615 -0.1242
H -2.4393 0.8604 -1.8614
O -0.1469 0.2390 2.2824
N 0.3244 -1.8761 -0.8163
H -0.1792 2.0244 1.1499

Structure: N[C@H]1C(=O)NC(=O)[C@@H]1[C@@H]1CO1

16
C5H6ClN3S
C -1.7935 0.0167 1.6317
S 1.7038 0.0779 -1.0369
Cl -3.6195 0.6541 -0.2719
C -2.0237 0.3242 0.2925
H -0.3483 0.3419 -2.5226
H 3.0679 0.1017 0.9345
H -2.6134 -0.0070 2.3356
H -2.0036 0.6540 -2.2912
H 3.8738 -0.5960 -0.4977
N -0.5965 -0.2678 2.1168
H 2.6838 -1.5534 0.4265
N -1.0741 0.6698 -1.9078
C -0.9603 0.3455 -0.5868
N 0.4544 -0.2487 1.2852
C 0.2937 0.0478 0.0089
C 2.9556 -0.5606 0.0832

Structure: CSc1nncc(Cl)c1N

20
C6H10N2O2
H -2.0474 -2.5983 -0.8725
H -3.1690 0.2462 0.9716
C 1.8830 -0.0207 -0.7179
C 0.5955 0.1576 -0.1312
H 4.3951 2.2536 -0.9428
H 1.9904 -0.9092 -1.3402
H -3.4738 -1.6537 -0.4280
H -2.5315 -2.4775 0.8259
H 0.4190 0.9913 0.5257
C 2.9403 1.8652 0.1470
N 2.9527 0.7081 -0.6485
C -2.4679 -1.9356 -0.1209
C -0.3608 -0.7728 -0.4160
C -2.0846 0.2784 0.9080
H -1.7832 1.2549 0.5351
N -1.6385 -0.7564 -0.0002
O 2.2172 2.1449 1.0686
H -1.6634 0.1433 1.9075
H -0.1048 -1.6173 -1.0468
O 3.9319 2.6979 -0.2244

Structure: CN(C)/C=C/C=N\C(=O)O